## Computed tautomers (isolated molecules, 298.15 K, ±0.03 eV)

tautomer A	tautomer B	ΔH (A to B) (eV)	ΔG (A to B) (eV)
CS(=O)(=O)CC(O)=CCc1ccccc1	CS(=O)(=O)C=C(O)CCc1ccccc1	-0.192	-0.175
CS(=O)(=O)CC(O)=CCc1ccccc1	CS(=O)(=O)CC(=O)CCc1ccccc1	-0.355	-0.352
CS(=O)(=O)CC(O)=C[SiH3]	CS(=O)(=O)CC(=O)C[SiH3]	-0.313	-0.327
CS(=O)(=O)CC(O)=C[SiH3]	CS(=O)(=O)C=C(O)C[SiH3]	-0.127	-0.123
CS(=O)(=O)CC(O)=Cc1ccc(Cl)cc1	CS(=O)(=O)C=C(O)Cc1ccc(Cl)cc1	-0.033	-0.030
CS(=O)(=O)CC(O)=Cc1ccc(Cl)cc1	CS(=O)(=O)CC(=O)Cc1ccc(Cl)cc1	-0.192	-0.213